**Bond lengths and angles (computed, gas phase, atoms numbered as in the SMILES, hydrogens last)**

CC(=O)Oc1cc2cccc(N)c2[nH]1

bond	length (Å)
C1-C2	1.496
C2=O3	1.203
C2-O4	1.356
O4-C5	1.371
C5:C6	1.361
C6:C7	1.436
C7:C8	1.402
C8:C9	1.382
C9:C10	1.405
C10:C11	1.386
C11-N12	1.405
C11:C13	1.396
C13:N14	1.384
N14:C5	1.374
C13:C7	1.405

angle	value (degrees)
C1-C2-O3	125.7
C1-C2-O4	109.9
O3-C2-O4	124.4
C2-O4-C5	121.6
O4-C5-C6	124.6
O4-C5-N14	123.5
C6-C5-N14	111.8
C5-C6-C7	105.9
C6-C7-C8	133.9
C6-C7-C13	106.8
C8-C7-C13	119.3
C7-C8-C9	118.0
C8-C9-C10	121.8
C9-C10-C11	121.3

CO[C@H](Cl)CCC(C)C

bond	length (Å)
C1-O2	1.418
O2-C3	1.373
C3-Cl4	1.829
C3-C5	1.508
C5-C6	1.525
C6-C7	1.528
C7-C8	1.524
C7-C9	1.523

angle	value (degrees)
C1-O2-C3	113.9
O2-C3-Cl4	110.9
O2-C3-C5	109.5
Cl4-C3-C5	109.1
C3-C5-C6	111.6
C5-C6-C7	113.5
C6-C7-C8	111.9
C6-C7-C9	110.1
C8-C7-C9	110.2

CO/C=C\Sc1sc(OCS)nc1Cl

bond	length (Å)
C1-O2	1.421
O2-C3	1.345
C3=C4	1.338
C4-S5	1.761
S5-C6	1.739
C6:S7	1.742
S7:C8	1.723
C8-O9	1.333
O9-C10	1.432
C10-S11	1.797
C8:N12	1.298
N12:C13	1.372
C13-Cl14	1.707
C13:C6	1.362

angle	value (degrees)
C1-O2-C3	114.7
O2-C3-C4	122.6
C3-C4-S5	125.0
C4-S5-C6	101.5
S5-C6-S7	122.4
S5-C6-C13	129.2
S7-C6-C13	108.4
C6-S7-C8	88.6
S7-C8-O9	118.4
S7-C8-N12	116.7
O9-C8-N12	125.0
C8-O9-C10	114.9
O9-C10-S11	114.3
C8-N12-C13	108.9

Cc1ccc([C@H]2C[C@H]2/C=C/CC#N)cc1

bond	length (Å)
C1-C2	1.502
C2:C3	1.392
C3:C4	1.393
C4:C5	1.391
C5-C6	1.490
C6-C7	1.496
C7-C8	1.511
C8-C9	1.469
C9=C10	1.333
C10-C11	1.503
C11-C12	1.467
C12#N13	1.156
C5:C14	1.397
C14:C15	1.387
C15:C2	1.397
C8-C6	1.521

angle	value (degrees)
C1-C2-C3	121.3
C1-C2-C15	120.7
C3-C2-C15	118.1
C2-C3-C4	121.1
C3-C4-C5	120.8
C4-C5-C6	121.9
C4-C5-C14	118.3
C6-C5-C14	119.8
C5-C6-C7	121.3
C5-C6-C8	120.0
C7-C6-C8	60.1
C6-C7-C8	60.8
C7-C8-C9	119.2
C7-C8-C6	59.1

Cc1ccc([C@H]2C[C@H]2/C=C\CC#N)cc1

bond	length (Å)
C1-C2	1.503
C2:C3	1.391
C3:C4	1.394
C4:C5	1.390
C5-C6	1.489
C6-C7	1.494
C7-C8	1.510
C8-C9	1.471
C9=C10	1.335
C10-C11	1.513
C11-C12	1.466
C12#N13	1.156
C5:C14	1.398
C14:C15	1.386
C15:C2	1.398
C8-C6	1.525

angle	value (degrees)
C1-C2-C3	121.4
C1-C2-C15	120.5
C3-C2-C15	118.1
C2-C3-C4	121.0
C3-C4-C5	120.7
C4-C5-C6	122.1
C4-C5-C14	118.5
C6-C5-C14	119.4
C5-C6-C7	121.9
C5-C6-C8	119.8
C7-C6-C8	60.0
C6-C7-C8	61.0
C7-C8-C9	119.1
C7-C8-C6	59.0